Computed conformers (isolated molecules, atoms numbered as in the SMILES, hydrogens last, ±0.004 eV):

CC[Si](C)(C)[C@@]1(O)CCS[C@H]1F

| conformer | shape | relative energy (eV) |
| --- | --- | --- |
| 1 | C1-C2-Si3-C4 -175°; C2-Si3-C6-O7 -38°; Si3-C6-O7-H24 -164° | 0.000 |
| 2 | C1-C2-Si3-C4 64°; C2-Si3-C6-O7 73°; Si3-C6-O7-H24 -165° | 0.006 |
| 3 | C1-C2-Si3-C4 63°; C2-Si3-C6-O7 -46°; Si3-C6-O7-H24 -165° | 0.006 |
| 4 | C1-C2-Si3-C4 -63°; C2-Si3-C6-O7 -167°; Si3-C6-O7-H24 -165° | 0.008 |
| 5 | C1-C2-Si3-C4 175°; C2-Si3-C6-O7 77°; Si3-C6-O7-H24 -166° | 0.010 |

CC[Si](C)(C)[C@@]1(S(N)(=O)=O)CCc2ccsc2S1

| conformer | shape | relative energy (eV) |
| --- | --- | --- |
| 1 | C1-C2-Si3-C4 54°; C2-Si3-C6-S7 -43°; Si3-C6-S7-N8 -161°; C6-S7-N8-H30 -137° | 0.000 |
| 2 | C1-C2-Si3-C4 -56°; C2-Si3-C6-S7 -46°; Si3-C6-S7-N8 -161°; C6-S7-N8-H30 -137° | 0.003 |
| 3 | C1-C2-Si3-C4 73°; C2-Si3-C6-S7 -163°; Si3-C6-S7-N8 -161°; C6-S7-N8-H30 95° | 0.004 |
| 4 | C1-C2-Si3-C4 56°; C2-Si3-C6-S7 -160°; Si3-C6-S7-N8 -161°; C6-S7-N8-H30 96° | 0.012 |

CC[Si](C)(C)[C@@]12C[C@@H](CN[C@H]3CCCN3B(O)O)N[C@H]1CCN2

| conformer | shape | relative energy (eV) |
| --- | --- | --- |
| 1 | C1-C2-Si3-C4 48°; C2-Si3-C6-C7 37°; C7-C8-C9-N10 -178°; C8-C9-N10-C11 -169°; C9-N10-C11-C12 67°; hydrogen bond O18-H···N10 1.98 Å | 0.000 |
| 2 | C1-C2-Si3-C4 68°; C2-Si3-C6-C7 -171°; C7-C8-C9-N10 -172°; C8-C9-N10-C11 -171°; C9-N10-C11-C12 -174° | 0.208 |
| 3 | C1-C2-Si3-C4 -18°; C2-Si3-C6-C7 -54°; C7-C8-C9-N10 -67°; C8-C9-N10-C11 -78°; C9-N10-C11-C12 -172° | 0.245 |

CC[Si](C)(C)[C@@H]1CCC[C@@H]2CCCC[C@H]21

| conformer | shape | relative energy (eV) |
| --- | --- | --- |
| 1 | C1-C2-Si3-C4 -70°; C2-Si3-C6-C7 -154°; Si3 on C6 equatorial; C11 on C10 equatorial; C14 on C15 equatorial; C9 on C10 equatorial; C6 on C15 equatorial | 0.000 |
| 2 | C1-C2-Si3-C4 -57°; C2-Si3-C6-C7 84°; Si3 on C6 equatorial; C11 on C10 equatorial; C14 on C15 equatorial; C9 on C10 equatorial; C6 on C15 equatorial | 0.007 |
| 3 | C1-C2-Si3-C4 62°; C2-Si3-C6-C7 -148°; Si3 on C6 equatorial; C11 on C10 equatorial; C14 on C15 equatorial; C9 on C10 equatorial; C6 on C15 equatorial | 0.011 |
| 4 | C1-C2-Si3-C4 -55°; C2-Si3-C6-C7 -32°; Si3 on C6 equatorial; C11 on C10 equatorial; C14 on C15 equatorial; C9 on C10 equatorial; C6 on C15 equatorial | 0.013 |
| 5 | C1-C2-Si3-C4 -47°; C2-Si3-C6-C7 77°; Si3 on C6 equatorial; C11 on C10 equatorial; C14 on C15 equatorial; C9 on C10 equatorial; C6 on C15 equatorial | 0.034 |